Computed conformers (gas phase, atoms numbered as in the SMILES, hydrogens last, from a machine-learned potential, ±0.1 kcal/mol)

CC#CC=C=CN(C)C

conformer: shape, ΔE (kcal/mol)
1: C5-C6-N7-C8 7°, 0.00
2: C5-C6-N7-C8 7°, 0.00
3: C5-C6-N7-C8 -9°, 0.04
4: C5-C6-N7-C8 -141°, 0.04

CC#CC=C=C[S@](C)=O

1: C5-C6-S7-C8 -116°, 0.00
2: C5-C6-S7-C8 -116°, 0.00
3: C5-C6-S7-C8 -115°, 0.00
4: C5-C6-S7-C8 -6°, 0.27
5: C5-C6-S7-C8 -66°, 1.28

CC#CC=C=C[Si](C)(C)C

1: C5-C6-Si7-C8 -120°, 0.00
2: C5-C6-Si7-C8 -2°, 0.00
3: C5-C6-Si7-C8 5°, 0.02
4: C5-C6-Si7-C8 69°, 0.75
5: C5-C6-Si7-C8 -66°, 0.76

CC#CC=C=Cc1ccc(Cl)cc1

1: C5-C6-C7-C8 -4°, 0.00
2: C5-C6-C7-C8 1°, 0.00
3: C5-C6-C7-C8 -179°, 0.00
4: C5-C6-C7-C8 6°, 0.01
5: C5-C6-C7-C8 -178°, 0.02

CC(=O)C=C=CC(C)(C)C

1: C1-C2-C4-C5 0°; C5-C6-C7-C8 0°, 0.00
2: C1-C2-C4-C5 178°; C5-C6-C7-C8 2°, 2.09

CC(=O)C=C=CC(F)F

1: C1-C2-C4-C5 0°; C5-C6-C7-F8 118°, 0.00
2: C1-C2-C4-C5 179°; C5-C6-C7-F8 9°, 2.96